Calculated electron affinities of radicals (isolated molecules, 298.15 K, ±1.9 kJ/mol)

{"radical": "OB(O)C1=CN=C[N]1", "anion": "OB(O)c1cnc[n-]1", "electron_affinity_kj_per_mol": 295.1}
{"radical": "[O]B(O)c1cnc[nH]1", "anion": "[O-]B(O)c1cnc[nH]1", "electron_affinity_kj_per_mol": 350.1}